## Calculated proton affinities (gas phase, 298.15 K, ±0.5 kcal/mol)

### CSC(=O)CCl

| ion formed | atom | proton affinity (kcal/mol) |
| --- | --- | --- |
| CSC(=[OH+])CCl | O | 197.6 |
| C[SH+]C(=O)CCl | S | 184.8 |

### c1nncc2c1CCN2

| ion formed | atom | proton affinity (kcal/mol) |
| --- | --- | --- |
| c1[nH+]ncc2c1CCN2 | N | 236.5 |
| c1n[nH+]cc2c1CCN2 | N | 230.9 |
| c1nncc2c1CC[NH2+]2 | N | 203.3 |

### C=CCN(C)c1cc(C#N)cn1C(SC)N(C(N)=O)[Si](C)(C)C

| ion formed | atom | proton affinity (kcal/mol) |
| --- | --- | --- |
| C=CC[NH+](C)c1cc(C#N)cn1C(SC)N(C(N)=O)[Si](C)(C)C | N | 231.8 |
| C=CCN(C)c1cc(C#N)cn1C(SC)N(C(N)=[OH+])[Si](C)(C)C | O | 218.2 |
| C=CCN(C)c1cc(C#[NH+])cn1C(SC)N(C(N)=O)[Si](C)(C)C | N | 211.9 |

### O=C(O)c1cc(C(=O)O)on1

| ion formed | atom | proton affinity (kcal/mol) |
| --- | --- | --- |
| O=C(O)c1cc(C(=O)O)o[nH+]1 | N | 195.3 |
| O=C(O)c1cc(C(O)=[OH+])no1 | O | 188.0 |
| O=C(O)c1cc(C(O)=[OH+])on1 | O | 184.6 |
| O=C([OH2+])c1cc(C(=O)O)on1 | O | 168.8 |
| O=C(O)c1cc(C(=O)[OH2+])on1 | O | 163.6 |